# Proton affinities (computed, gas phase, 298.15 K, ±2 kJ/mol)

## C=CC(P(C)c1ccnnc1OC(F)(F)F)C(C)(C)C

ion formed,atom,proton affinity (kJ/mol)
C=CC(P(C)c1cc[nH+]nc1OC(F)(F)F)C(C)(C)C,N,933
C=CC([PH+](C)c1ccnnc1OC(F)(F)F)C(C)(C)C,P,923
C=CC(P(C)c1ccn[nH+]c1OC(F)(F)F)C(C)(C)C,N,909

## COC(=O)CC(=O)NCS(C)(=O)=O

ion formed,atom,proton affinity (kJ/mol)
COC(=O)CC(=[OH+])NCS(C)(=O)=O,O,890

## NC(=O)CNS(=O)(=O)CC(=O)O

ion formed,atom,proton affinity (kJ/mol)
NC(=[OH+])CNS(=O)(=O)CC(=O)O,O,898

## CC(=O)NC(O)Cc1cn(C#N)nn1

ion formed,atom,proton affinity (kJ/mol)
CC(=O)NC(O)Cc1cn(C#N)n[nH+]1,N,901
CC(=[OH+])NC(O)Cc1cn(C#N)nn1,O,897
CC(=O)NC(O)Cc1cn(C#N)[nH+]n1,N,818